# Bond dissociation enthalpies (computed, gas phase, 298.15 K, machine-learned potential, ±0.5 kcal/mol)

## COC(C)N=[N+]=[N-]

bond,radicals formed,bond dissociation enthalpy (kcal/mol)
C-N,C[CH]OC + [N]=[N+]=[N-],73.3
C-O,C[O] (methoxy radical) + C[CH]N=[N+]=[N-],82.0
C-C,CO[CH]N=[N+]=[N-] + [CH3] (methyl radical),84.9
C-O,[CH3] (methyl radical) + CC([O])N=[N+]=[N-],84.9
C-H,CO[C](C)N=[N+]=[N-] + [H] (hydrogen atom),92.3
C-H,[CH2]OC(C)N=[N+]=[N-] + [H] (hydrogen atom),97.5
C-H,[CH2]C(N=[N+]=[N-])OC + [H] (hydrogen atom),103.5

## CCOCc1ncon1

bond,radicals formed,bond dissociation enthalpy (kcal/mol)
C-O,CC[O] + [CH2]c1ncon1,74.8
C-O,[CH2]C (ethyl radical) + [O]Cc1ncon1,87.1
C-H,CCO[CH]c1ncon1 + [H] (hydrogen atom),87.4
C-C,[CH3] (methyl radical) + [CH2]OCc1ncon1,88.1
C-H,C[CH]OCc1ncon1 + [H] (hydrogen atom),95.6
C-H,[CH2]COCc1ncon1 + [H] (hydrogen atom),102.9
C-C,[CH2]OCC + [c]1ncon1,106.7
C-H,CCOCc1n[c]on1 + [H] (hydrogen atom),118.8